Computed bond dissociation enthalpies (isolated molecules, 298.15 K, from a machine-learned potential, ±0.5 kcal/mol):

**CCCC(O)CCl**

bond: radicals formed; bond dissociation enthalpy (kcal/mol)
- C-C: [CH3] (methyl radical) + [CH2]CC(O)CCl; 89.5
- C-C: [CH2]C (ethyl radical) + [CH2]C(O)CCl; 89.7
- C-C: [CH2]CC + O[CH]CCl; 86.0
- C-O: CCC[CH]CCl + [OH] (hydroxyl radical); 95.8
- C-C: CCC[CH]O + [CH2]Cl; 87.2
- C-Cl: [CH2]C(O)CCC + [Cl] (chlorine atom); 86.7
- C-H: [CH2]CCC(O)CCl + [H] (hydrogen atom); 101.8
- C-H: C[CH]CC(O)CCl + [H] (hydrogen atom); 99.1
- C-H: CC[CH]C(O)CCl + [H] (hydrogen atom); 100.5
- C-H: CCC[C](O)CCl + [H] (hydrogen atom); 93.5
- O-H: CCCC([O])CCl + [H] (hydrogen atom); 107.8
- C-H: CCCC(O)[CH]Cl + [H] (hydrogen atom); 99.4

**C1CC2CNCC2CO1**

- C-H: [CH]1CC2CNCC2CO1 + [H] (hydrogen atom); 95.1
- C-H: [CH]1COCC2CNCC12 + [H] (hydrogen atom); 100.1
- C-H: C1C[C]2CNCC2CO1 + [H] (hydrogen atom); 95.7
- C-H: [CH]1NCC2COCCC12 + [H] (hydrogen atom); 90.2
- N-H: C1CC2C[N]CC2CO1 + [H] (hydrogen atom); 91.1
- C-H: [CH]1NCC2CCOCC12 + [H] (hydrogen atom); 90.5
- C-H: C1CC2CNC[C]2CO1 + [H] (hydrogen atom); 97.0
- C-H: [CH]1OCCC2CNCC12 + [H] (hydrogen atom); 95.4

**c1ccc2c(CNC3CCCNCC3)cccc2c1**

- C-C: [c]1cccc2ccccc12 + [CH2]NC1CCCNCC1; 94.7
- C-N: [CH2]c1cccc2ccccc12 + [NH]C1CCCNCC1; 68.2
- C-N: [NH]Cc1cccc2ccccc12 + [CH]1CCCNCC1; 80.2
- C-H: [c]1ccc2c(CNC3CCCNCC3)cccc2c1 + [H] (hydrogen atom); 111.9
- C-H: [c]1ccc2cccc(CNC3CCCNCC3)c2c1 + [H] (hydrogen atom); 112.6
- C-H: [c]1cccc2cccc(CNC3CCCNCC3)c12 + [H] (hydrogen atom); 110.7
- C-H: [CH](NC1CCCNCC1)c1cccc2ccccc12 + [H] (hydrogen atom); 77.7
- N-H: c1ccc2c(C[N]C3CCCNCC3)cccc2c1 + [H] (hydrogen atom); 93.9
- C-H: c1ccc2c(CN[C]3CCCNCC3)cccc2c1 + [H] (hydrogen atom); 89.6
- C-H: [CH]1CCNCCC1NCc1cccc2ccccc12 + [H] (hydrogen atom); 96.4
- C-H: [CH]1CNCCC(NCc2cccc3ccccc23)C1 + [H] (hydrogen atom); 95.2
- C-H: [CH]1CCC(NCc2cccc3ccccc23)CCN1 + [H] (hydrogen atom); 89.9
- N-H: c1ccc2c(CNC3CCC[N]CC3)cccc2c1 + [H] (hydrogen atom); 93.1
- C-H: [CH]1CC(NCc2cccc3ccccc23)CCCN1 + [H] (hydrogen atom); 88.9
- C-H: [CH]1CNCCCC1NCc1cccc2ccccc12 + [H] (hydrogen atom); 95.2
- C-H: [c]1ccc2ccccc2c1CNC1CCCNCC1 + [H] (hydrogen atom); 112.4
- C-H: [c]1cc(CNC2CCCNCC2)c2ccccc2c1 + [H] (hydrogen atom); 112.6
- C-H: [c]1ccc(CNC2CCCNCC2)c2ccccc12 + [H] (hydrogen atom); 113.1
- C-H: [c]1cccc2c(CNC3CCCNCC3)cccc12 + [H] (hydrogen atom); 112.1

**COc1cncc(S(C)(=O)=O)c1**

- C-O: [CH3] (methyl radical) + CS(=O)(=O)c1cncc([O])c1; 68.6
- C-O: C[O] (methoxy radical) + CS(=O)(=O)c1c[c]cnc1; 102.7
- C-S: COc1c[c]cnc1 + C[S](=O)=O; 81.9
- C-S: COc1cncc([S](=O)=O)c1 + [CH3] (methyl radical); 72.1
- C-H: [CH2]Oc1cncc(S(C)(=O)=O)c1 + [H] (hydrogen atom); 98.6
- C-H: COc1[c]ncc(S(C)(=O)=O)c1 + [H] (hydrogen atom); 106.6
- C-H: COc1cn[c]c(S(C)(=O)=O)c1 + [H] (hydrogen atom); 109.6
- C-H: [CH2]S(=O)(=O)c1cncc(OC)c1 + [H] (hydrogen atom); 104.3
- C-H: COc1[c]c(S(C)(=O)=O)cnc1 + [H] (hydrogen atom); 114.1

**O=CC1CCCC1C=Cc1cccnn1**

- C-C: [CH]=O (formyl radical) + [CH]1CCCC1C=Cc1cccnn1; 80.9
- C-C: O=CC1[CH]CCC1 + [CH]=Cc1cccnn1; 98.7
- C-C: [CH]=CC1CCCC1C=O + [c]1cccnn1; 115.1
- C-H: O=[C]C1CCCC1C=Cc1cccnn1 + [H] (hydrogen atom); 89.5
- C-H: O=C[C]1CCCC1C=Cc1cccnn1 + [H] (hydrogen atom); 86.5
- C-H: O=CC1[CH]CCC1C=Cc1cccnn1 + [H] (hydrogen atom); 97.0
- C-H: O=CC1C[CH]CC1C=Cc1cccnn1 + [H] (hydrogen atom); 97.7
- C-H: O=CC1CC[CH]C1C=Cc1cccnn1 + [H] (hydrogen atom); 97.5
- C-H: O=CC1CCC[C]1C=Cc1cccnn1 + [H] (hydrogen atom); 77.0
- C-H: O=CC1CCCC1[C]=Cc1cccnn1 + [H] (hydrogen atom); 108.3
- C-H: O=CC1CCCC1C=[C]c1cccnn1 + [H] (hydrogen atom); 108.7
- C-H: O=CC1CCCC1C=Cc1[c]ccnn1 + [H] (hydrogen atom); 111.0
- C-H: O=CC1CCCC1C=Cc1c[c]cnn1 + [H] (hydrogen atom); 111.2
- C-H: O=CC1CCCC1C=Cc1cc[c]nn1 + [H] (hydrogen atom); 109.4

**CCC(C)CCN(C)C**

- C-C: [CH3] (methyl radical) + [CH2]C(C)CCN(C)C; 89.2
- C-C: [CH2]C (ethyl radical) + C[CH]CCN(C)C; 86.7
- C-C: CC[CH]CCN(C)C + [CH3] (methyl radical); 87.9
- C-C: C[CH]CC + [CH2]CN(C)C; 86.9
- C-C: [CH2]C(C)CC + [CH2]N(C)C; 80.7
- C-N: [CH2]CC(C)CC + C[N]C; 79.3
- C-N: CCC(C)CC[N]C + [CH3] (methyl radical); 78.2
- C-H: [CH2]CC(C)CCN(C)C + [H] (hydrogen atom); 100.8
- C-H: C[CH]C(C)CCN(C)C + [H] (hydrogen atom); 98.5
- C-H: CC[C](C)CCN(C)C + [H] (hydrogen atom); 97.0
- C-H: [CH2]C(CC)CCN(C)C + [H] (hydrogen atom); 101.4
- C-H: CCC(C)[CH]CN(C)C + [H] (hydrogen atom); 98.0
- C-H: CCC(C)C[CH]N(C)C + [H] (hydrogen atom); 91.9
- C-H: [CH2]N(C)CCC(C)CC + [H] (hydrogen atom); 92.9